Proton affinities, calculated (isolated molecules, 298.15 K, machine-learned potential, ±1.9 kJ/mol)

COC(=O)C1CCC1=O

ion formed: atom | proton affinity (kJ/mol)
COC(=[OH+])C1CCC1=O: O | 849
COC(=O)C1CCC1=[OH+]: O | 837
C[OH+]C(=O)C1CCC1=O: O | 792

CCN=CCSC

CC[NH+]=CCSC: N | 949